Isomers, calculated (gas phase, 298.15 K):

C7H12O (±0.8 kJ/mol)

isomer: ΔH relative to the lowest isomer listed (kJ/mol)
C/C=C/OCC1CC1: 0.0
C/C=C\OCC1CC1: 4.0

C12H20N4O3S (±1.3 kJ/mol)

CCO[C@]1([C@@H](O)/C=N/c2ncn[nH]2)C[C@H]1[C@H](CO)SC: 0.0
CCO[C@]1([C@@H](O)/C=N/c2ncn[nH]2)C[C@H]1[C@@H](CO)SC: 7.1
CCO[C@]1([C@H](O)/C=N\c2ncn[nH]2)C[C@H]1[C@H](CO)SC: 8.4
CCO[C@]1([C@H](O)/C=N/c2ncn[nH]2)C[C@@H]1[C@H](CO)SC: 8.9

C7H13F3N2 (±0.9 kJ/mol)

N[C@H]1CNC[C@@H](CC(F)(F)F)C1: 0.0
N[C@H]1CNC[C@H](CC(F)(F)F)C1: 0.1

C8H15NO (±1.9 kJ/mol)

NC(=O)CC1CCCCC1: 0.0
CC(C)(C)[C@H]1N[C@@H]1[C@@H]1CO1: 288.7

C11H12N6O (±1.2 kJ/mol)

COc1c(C)c(C)nn1/C=C(\C#N)c1nc[nH]n1: 0.0
COc1c(C)c(C)nn1/C=C(/C#N)c1nc[nH]n1: 13.1

C10H10F3N3O3 (±3 kJ/mol)

Nc1ccc2c(c1)CN(/C=N/O)[C@H](OC(F)(F)F)O2: 0.0
O=C(O)/C(=N/[C@H]1CC[C@H](F)C1)C(F)(F)c1ncno1: 32.8
CN(C)c1[nH]cc(Oc2cnco2)c1OC(F)(F)F: 51.8